**Reaction thermochemistry, calculated (gas phase, 298.15 K, ±3 kJ/mol)**

| reaction | type | reaction enthalpy (kJ/mol) |
| --- | --- | --- |
| CC(=O)CC1CCO1 + [H][H] -> CC(O)CC1CCO1 | hydrogenation of the C=O bond | -66 |
| CC(=O)CC1CCO1 + NO -> CC(CC1CCO1)=NO + O | oxime formation | -46 |
| NC(=O)CNC(=O)c1cccc(F)c1 + O[N+](=O)[O-] -> NC(=O)CNC(=O)c1cc(F)ccc1[N+](=O)[O-] + O | nitration of the aromatic ring with nitric acid | -102 |
| NC(=O)CNC(=O)c1cccc(F)c1 + C -> CC(N)=O + CNC(=O)c1cccc(F)c1 | exchange of groups with methane | 23 |
| NCCC=CC=O + C -> CC=CC=O + CCN | exchange of groups with methane | 11 |
| NCCC=CC=O + O -> NCCC=CC(O)O | hydration of the carbonyl group | -12 |
| O=C(F)Cc1ccncc1 + O[N+](=O)[O-] -> O=C(F)Cc1ccnc([N+](=O)[O-])c1 + O | nitration of the aromatic ring with nitric acid | -117 |
| O=C(F)Cc1ccncc1 + ClCl -> O=C(F)Cc1ccncc1Cl + Cl | chlorination of the aromatic ring | -122 |
| CC(=O)NCNC(=O)C(N)C(=O)O + CN -> CNC(=O)C(N)C(=O)NCNC(C)=O + O | condensation of the acid with methylamine | -39 |
| CC(=O)NCNC(=O)C(N)C(=O)O + C -> CC(=O)NCNC(=O)C(C)N + O=CO | exchange of groups with methane | 43 |
| O=C(CCl)NCCl + ClCl -> O=C(CCl)NC(Cl)Cl + Cl | chlorination of a saturated carbon | -106 |
| O=C(CCl)NCCl + O -> O=C(CCl)NCO + Cl | exchange of chlorine for hydroxyl | 3 |